Bond dissociation enthalpies, computed (gas phase, 298.15 K, from a machine-learned potential, ±2 kJ/mol)

CP(C)C(N)C(=O)NCC1CCC1

bond,radicals formed,bond dissociation enthalpy (kJ/mol)
C-P,[CH3] + C[P]C(N)C(=O)NCC1CCC1,314.3
C-P,C[P]C + N[CH]C(=O)NCC1CCC1,261.6
C-N,CP(C)[CH]C(=O)NCC1CCC1 + [NH2],339.1
C-C,CP(C)[CH]N + O=[C]NCC1CCC1,337.5
C-N,CP(C)C(N)[C]=O + [NH]CC1CCC1,418.0
C-N,CP(C)C(N)C([NH])=O + [CH2]C1CCC1,415.7
C-C,[CH2]NC(=O)C(N)P(C)C + [CH]1CCC1,351.9
C-H,[CH2]P(C)C(N)C(=O)NCC1CCC1 + [H],409.7
C-H,CP(C)[C](N)C(=O)NCC1CCC1 + [H],355.8
N-H,CP(C)C([NH])C(=O)NCC1CCC1 + [H],409.4
N-H,CP(C)C(N)C(=O)[N]CC1CCC1 + [H],460.7
C-H,CP(C)C(N)C(=O)N[CH]C1CCC1 + [H],383.6
C-H,CP(C)C(N)C(=O)NC[C]1CCC1 + [H],418.0
C-H,CP(C)C(N)C(=O)NCC1[CH]CC1 + [H],419.4
C-H,CP(C)C(N)C(=O)NCC1C[CH]C1 + [H],417.3

CP(C)c1cccc(O)c1C(F)(F)F

bond,radicals formed,bond dissociation enthalpy (kJ/mol)
C-P,[CH3] + C[P]c1cccc(O)c1C(F)(F)F,296.1
C-P,C[P]C + Oc1ccc[c]c1C(F)(F)F,340.3
C-O,CP(C)c1ccc[c]c1C(F)(F)F + [OH],459.6
C-C,CP(C)c1[c]c(O)ccc1 + F[C](F)F,436.9
C-F,CP(C)c1cccc(O)c1[C](F)F + [F],498.5
C-H,[CH2]P(C)c1cccc(O)c1C(F)(F)F + [H],404.0
C-H,CP(C)c1[c]ccc(O)c1C(F)(F)F + [H],466.1
C-H,CP(C)c1c[c]cc(O)c1C(F)(F)F + [H],470.4
C-H,CP(C)c1cc[c]c(O)c1C(F)(F)F + [H],482.6
O-H,CP(C)c1cccc([O])c1C(F)(F)F + [H],378.9

CCc1cc(-c2ccccc2)no1

bond,radicals formed,bond dissociation enthalpy (kJ/mol)
C-C,[CH3] + [CH2]c1cc(-c2ccccc2)no1,325.0
C-C,[CH2]C + [c]1cc(-c2ccccc2)no1,465.8
C-C,CCc1c[c]no1 + [c]1ccccc1,513.7
C-H,[CH2]Cc1cc(-c2ccccc2)no1 + [H],426.7
C-H,C[CH]c1cc(-c2ccccc2)no1 + [H],362.9
C-H,CCc1[c]c(-c2ccccc2)no1 + [H],503.4
C-H,CCc1cc(-c2[c]cccc2)no1 + [H],470.4
C-H,CCc1cc(-c2c[c]ccc2)no1 + [H],471.6
C-H,CCc1cc(-c2cc[c]cc2)no1 + [H],472.3

OCCC1C2CC12

bond,radicals formed,bond dissociation enthalpy (kJ/mol)
C-O,[OH] + [CH2]CC1C2CC12,392.5
C-C,[CH2]O + [CH2]C1C2CC12,347.9
C-C,[CH2]CO + [CH]1C2CC12,378.0
O-H,[O]CCC1C2CC12 + [H],437.8
C-H,O[CH]CC1C2CC12 + [H],391.3
C-H,OC[CH]C1C2CC12 + [H],404.6
C-H,OCC[C]1C2CC12 + [H],408.4
C-H,OCCC1[C]2CC21 + [H],467.6
C-H,OCCC1C2[CH]C21 + [H],417.1

FC1CCN(Cc2ccccc2)C1

bond,radicals formed,bond dissociation enthalpy (kJ/mol)
C-F,[F] + [CH]1CCN(Cc2ccccc2)C1,471.3
C-N,FC1CC[N]C1 + [CH2]c1ccccc1,277.5
C-C,[CH2]N1CCC(F)C1 + [c]1ccccc1,397.0
C-H,F[C]1CCN(Cc2ccccc2)C1 + [H],416.0
C-H,FC1[CH]CN(Cc2ccccc2)C1 + [H],414.2
C-H,FC1C[CH]N(Cc2ccccc2)C1 + [H],381.7
C-H,FC1CCN([CH]c2ccccc2)C1 + [H],346.8
C-H,FC1CCN(Cc2[c]cccc2)C1 + [H],471.7
C-H,FC1CCN(Cc2c[c]ccc2)C1 + [H],470.5
C-H,FC1CCN(Cc2cc[c]cc2)C1 + [H],472.1
C-H,FC1[CH]N(Cc2ccccc2)CC1 + [H],369.5

COC(=O)CCCCBr

bond,radicals formed,bond dissociation enthalpy (kJ/mol)
C-O,[CH3] + [O]C(=O)CCCCBr,368.6
C-O,C[O] + O=[C]CCCCBr,421.2
C-C,CO[C]=O + [CH2]CCCBr,394.2
C-C,[CH2]C(=O)OC + [CH2]CCBr,362.7
C-C,[CH2]CC(=O)OC + [CH2]CBr,367.8
C-C,[CH2]CCC(=O)OC + [CH2]Br,379.2
C-Br,[CH2]CCCC(=O)OC + [Br],300.1
C-H,[CH2]OC(=O)CCCCBr + [H],417.9
C-H,COC(=O)[CH]CCCBr + [H],395.0
C-H,COC(=O)C[CH]CCBr + [H],417.7
C-H,COC(=O)CC[CH]CBr + [H],402.8
C-H,COC(=O)CCC[CH]Br + [H],413.8

COC(=O)c1cnsc1B(O)O

bond,radicals formed,bond dissociation enthalpy (kJ/mol)
C-O,[CH3] + [O]C(=O)c1cnsc1B(O)O,384.3
C-O,C[O] + O=[C]c1cnsc1B(O)O,431.5
C-C,CO[C]=O + OB(O)c1[c]cns1,482.0
C-B,COC(=O)c1[c]snc1 + O[B]O,550.4
B-O,COC(=O)c1cnsc1[B]O + [OH],647.9
C-H,[CH2]OC(=O)c1cnsc1B(O)O + [H],417.5
C-H,COC(=O)c1[c]nsc1B(O)O + [H],467.7
O-H,COC(=O)c1cnsc1B([O])O + [H],513.8

CC(C)(C)C1CCC(F)CC1

bond,radicals formed,bond dissociation enthalpy (kJ/mol)
C-C,[CH3] + C[C](C)C1CCC(F)CC1,358.0
C-C,C[C](C)C + FC1CC[CH]CC1,348.8
C-F,CC(C)(C)C1CC[CH]CC1 + [F],483.9
C-H,[CH2]C(C)(C)C1CCC(F)CC1 + [H],425.5
C-H,CC(C)(C)[C]1CCC(F)CC1 + [H],408.0
C-H,CC(C)(C)C1[CH]CC(F)CC1 + [H],411.6
C-H,CC(C)(C)C1C[CH]C(F)CC1 + [H],419.4
C-H,CC(C)(C)C1CC[C](F)CC1 + [H],411.5